**Computed effects of one substituent (isolated molecules, 298.15 K, from a machine-learned potential, ±0.6 kcal/mol)**

Bond dissociation enthalpy:

substituent: molecule | product | bond dissociation enthalpy (kcal/mol)
- cyano: CC(C)c1cccc(C(=O)NCC#N)c1 | CC(C)c1cccc(C(=O)[N]CC#N)c1 + [H] | 106.9
- trifluoromethyl: CC(C)c1cccc(C(=O)NCC(F)(F)F)c1 | CC(C)c1cccc(C(=O)[N]CC(F)(F)F)c1 + [H] | 107.3
- cyclopropyl: CC(C)c1cccc(C(=O)NCC2CC2)c1 | CC(C)c1cccc(C(=O)[N]CC2CC2)c1 + [H] | 105.8
- hydroxymethyl: CC(C)c1cccc(C(=O)NCCO)c1 | CC(C)c1cccc(C(=O)[N]CCO)c1 + [H] | 105.7
- acetoxy: CC(=O)OCNC(=O)c1cccc(C(C)C)c1 | CC(=O)OC[N]C(=O)c1cccc(C(C)C)c1 + [H] | 108.9
- H: CNC(=O)c1cccc(C(C)C)c1 | C[N]C(=O)c1cccc(C(C)C)c1 + [H] | 105.8
- mercapto: CC(C)c1cccc(C(=O)NCS)c1 | CC(C)c1cccc(C(=O)[N]CS)c1 + [H] | 106.1
- amino: CC(C)c1cccc(C(=O)NCN)c1 | CC(C)c1cccc(C(=O)[N]CN)c1 + [H] | 106.7

- nitro: N#CC1CCN([N+](=O)[O-])C1 | N#C[C]1CCN([N+](=O)[O-])C1 + [H] | 90.1
- acetamido: CC(=O)NN1CCC(C#N)C1 | CC(=O)NN1CC[C](C#N)C1 + [H] | 90.9
- benzyl: N#CC1CCN(Cc2ccccc2)C1 | N#C[C]1CCN(Cc2ccccc2)C1 + [H] | 89.3
- acetyl: CC(=O)N1CCC(C#N)C1 | CC(=O)N1CC[C](C#N)C1 + [H] | 90.7
- methoxy: CON1CCC(C#N)C1 | CON1CC[C](C#N)C1 + [H] | 89.9
- cyano: N#CC1CCN(C#N)C1 | N#C[C]1CCN(C#N)C1 + [H] | 89.7
- chloro: N#CC1CCN(Cl)C1 | N#C[C]1CCN(Cl)C1 + [H] | 90.1
- isopropyl: CC(C)N1CCC(C#N)C1 | CC(C)N1CC[C](C#N)C1 + [H] | 88.9

Exchange of bromine for chlorine with Cl:

substituent: molecule | product | reaction enthalpy (kcal/mol)
- 4-nitrophenyl: CC(C)C(Br)Cc1ccc([N+](=O)[O-])cc1 | CC(C)C(Cl)Cc1ccc([N+](=O)[O-])cc1 + Br | 1.9
- trifluoromethyl: CC(C)C(Br)CC(F)(F)F | CC(C)C(Cl)CC(F)(F)F + Br | 1.9
- methoxymethyl: COCCC(Br)C(C)C | COCCC(Cl)C(C)C + Br | 2.0
- H: CC(C)C(C)Br | CC(C)C(C)Cl + Br | 1.9
- carboxy: CC(C)C(Br)CC(=O)O | CC(C)C(Cl)CC(=O)O + Br | 1.9
- tert-butyl: CC(C)C(Br)CC(C)(C)C | CC(C)C(Cl)CC(C)(C)C + Br | 1.8